**Electron affinities of radicals (calculated, gas phase, 298.15 K, machine-learned potential, ±2 kJ/mol)**

radical	anion	electron affinity (kJ/mol)
COCOC(=O)[C](O)O	COCOC(=O)[C-](O)O	110.8
COCOC(=O)[C](O)OC	COCOC(=O)[C-](O)OC	114.6
COCOC(=O)[C](O)N(C)C	COCOC(=O)[C-](O)N(C)C	115.4
COCOC(=O)[C](O)S	COCOC(=O)[C-](O)S	164.8
COCOC(=O)[C](O)SC	COCOC(=O)[C-](O)SC	166.8
COCOC(=O)[C](O)c1ccccc1	COCOC(=O)[C-](O)c1ccccc1	170.0
COCOC(=O)C([O])N(C)C	COCOC(=O)C([O-])N(C)C	272.9
COCOC(=O)C([O])c1ccccc1	COCOC(=O)C([O-])c1ccccc1	276.1
COCOC(=O)C(O)[S]	COCOC(=O)C(O)[S-]	278.9
COCOC(=O)C([O])OC	COCOC(=O)C([O-])OC	288.7
COCOC(=O)C([O])O	COCOC(=O)C([O-])O	292.2